Computed enthalpies of isomers (isolated molecules, 298.15 K)

C13H20N2OS (±0.03 eV)

| isomer | relative enthalpy (eV) |
| --- | --- |
| O[C@H](c1nccs1)[C@@H]1CN[C@H]2CCCC[C@@H]2C1 | 0.000 |
| Cn1nccc1O[C@H]1CC[C@H]2CCCS[C@@H]2C1 | 0.641 |
| Cc1nccn1[C@H](C)[C@@]12OC[C@@H]1CCCCS2 | 0.989 |

C6H7NO4 (±0.009 eV)

| isomer | relative enthalpy (eV) |
| --- | --- |
| C=C[C@H]1C[C@H]([N+](=O)[O-])OC1=O | 0.000 |
| C=C[C@H]1C[C@@H]([N+](=O)[O-])OC1=O | 0.059 |

C6H12O2 (±0.016 eV)

| isomer | relative enthalpy (eV) |
| --- | --- |
| CC[C@H](O)CC(C)=O | 0.000 |
| COC[C@H](C)C(C)=O | 0.619 |
| CC(C)CO/C=C\O | 1.108 |

C5H7NO2S2 (±0.02 eV)

| isomer | relative enthalpy (eV) |
| --- | --- |
| NS(=O)(=O)Cc1cccs1 | 0.000 |
| CS(=O)(=O)C(=S)CCC#N | 1.068 |
| C=C[C@H](SC#N)S(C)(=O)=O | 1.400 |
| C[S@](=O)CC(=S)OCC#N | 1.567 |
| C=C[C@H](S/C=C\S)[N+](=O)[O-] | 3.814 |
| C#CCCSSC[N+](=O)[O-] | 4.219 |

C6H5BrFN (±0.018 eV)

| isomer | relative enthalpy (eV) |
| --- | --- |
| FCc1cccnc1Br | 0.000 |
| FCc1ncccc1Br | 0.101 |

C11H11N5OS (±0.012 eV)

| isomer | relative enthalpy (eV) |
| --- | --- |
| O[C@H](c1cncnn1)[C@@H]1CCSc2nccnc21 | 0.000 |
| O[C@H](c1cncnn1)[C@H]1CCSc2nccnc21 | 0.005 |